## Geometry and vibrations, calculated (gas phase, Å, at the energy minimum)

### C=CC[C@@H]1NC(=O)[C@H]1CC(C)=O, C9H13NO2

Frequencies (harmonic, cm-1): 37, 46, 63, 82, 93, 101, 107, 176, 216, 251, 316, 383, 410, 431, 467, 496, 532, 607, 657, 692, 730, 824, 847, 887, 930, 940, 942, 966, 998, 1006, 1025, 1072, 1087, 1137, 1146, 1180, 1193, 1212, 1226, 1253, 1277, 1318, 1330, 1340, 1380, 1388, 1405, 1426, 1456, 1458, 1474, 1486, 1487, 1693, 1769, 1844, 3026, 3037, 3045, 3048, 3072, 3094, 3101, 3115, 3140, 3148, 3165, 3237, 3622
Zero-point energy: 130.3 kcal/mol
Entropy at 298.15 K (vibrations below 60 cm^-1 counted as 60): 483.7 J/(mol K)
Rotational constants (GHz): 1.266, 0.593, 0.426

25
C9H13NO2
C -2.227 2.920 1.853
C -1.296 2.589 0.959
C -0.352 1.439 1.112
C -0.662 0.339 0.113
N -1.939 -0.350 0.334
C -1.390 -1.579 0.568
O -1.861 -2.658 0.820
C 0.029 -1.028 0.345
C 0.771 -1.641 -0.817
C 2.060 -0.915 -1.135
C 2.935 -1.531 -2.195
O 2.363 0.112 -0.566
H -2.901 3.748 1.687
H -2.327 2.374 2.783
H -1.221 3.159 0.038
H -0.423 1.030 2.122
H 0.679 1.756 0.944
H -0.557 0.706 -0.910
H -2.886 -0.014 0.399
H 0.633 -1.039 1.251
H 0.151 -1.633 -1.720
H 0.991 -2.694 -0.621
H 3.782 -0.886 -2.399
H 3.287 -2.505 -1.855
H 2.361 -1.698 -3.106

### C=CC[C@@H]1NC(=O)[C@@H]1N, C6H10N2O

Frequencies (harmonic, cm-1): 51, 87, 90, 168, 188, 228, 276, 396, 431, 435, 490, 561, 638, 716, 766, 838, 864, 882, 942, 949, 963, 1001, 1024, 1085, 1111, 1180, 1196, 1203, 1242, 1252, 1283, 1316, 1330, 1372, 1408, 1437, 1457, 1481, 1673, 1693, 1846, 3039, 3060, 3092, 3103, 3140, 3148, 3236, 3520, 3604, 3617
Zero-point energy: 100.2 kcal/mol
Entropy at 298.15 K (vibrations below 60 cm^-1 counted as 60): 401.2 J/(mol K)
Rotational constants (GHz): 2.794, 1.080, 0.896

19
C6H10N2O
C -1.711 -2.160 -1.080
C -1.455 -0.877 -1.337
C -1.013 0.114 -0.306
C 0.430 0.531 -0.537
N 1.412 -0.524 -0.271
C 1.909 0.038 0.876
O 2.651 -0.360 1.735
C 1.096 1.332 0.624
N 0.239 1.873 1.646
H -2.009 -2.844 -1.861
H -1.638 -2.552 -0.074
H -1.537 -0.514 -2.356
H -1.635 1.010 -0.336
H -1.111 -0.326 0.688
H 0.547 0.980 -1.524
H 1.460 -1.471 -0.611
H 1.739 2.121 0.239
H 0.764 2.489 2.250
H -0.137 1.142 2.234

### C=CC[C@@H]1NC(=O)[C@H]1Oc1ccccc1, C12H13NO2

Frequencies (harmonic, cm-1): 32, 46, 51, 74, 87, 122, 159, 205, 224, 262, 334, 392, 418, 423, 431, 494, 519, 532, 593, 620, 654, 702, 728, 752, 773, 836, 840, 883, 911, 923, 946, 947, 980, 998, 1003, 1018, 1023, 1046, 1054, 1091, 1104, 1140, 1158, 1171, 1192, 1202, 1225, 1253, 1266, 1280, 1318, 1325, 1336, 1362, 1366, 1390, 1427, 1459, 1483, 1493, 1534, 1641, 1651, 1694, 1851, 3032, 3050, 3067, 3089, 3142, 3150, 3186, 3194, 3206, 3211, 3215, 3238, 3628
Zero-point energy: 142.7 kcal/mol
Entropy at 298.15 K (vibrations below 60 cm^-1 counted as 60): 493.7 J/(mol K)
Rotational constants (GHz): 1.541, 0.281, 0.253

28
C12H13NO2
C 4.993 0.633 0.054
C 3.877 1.187 0.524
C 2.539 1.068 -0.135
C 1.577 0.253 0.709
N 1.914 -1.169 0.830
C 0.739 -1.646 0.328
O 0.298 -2.753 0.169
C 0.256 -0.194 0.047
O -0.869 0.275 0.734
C -2.092 0.033 0.157
C -2.318 -0.994 -0.751
C -3.598 -1.158 -1.277
C -4.637 -0.322 -0.895
C -4.397 0.692 0.030
C -3.127 0.874 0.556
H 5.935 0.733 0.574
H 4.992 0.075 -0.874
H 3.911 1.743 1.456
H 2.648 0.592 -1.112
H 2.102 2.057 -0.288
H 1.389 0.726 1.674
H 2.725 -1.638 1.198
H 0.195 0.034 -1.020
H -1.529 -1.685 -1.010
H -3.778 -1.958 -1.981
H -5.627 -0.460 -1.306
H -5.199 1.346 0.338
H -2.919 1.657 1.270

### C=CC[C@@H]1NC(=O)[C@@H]1c1ccc([N+](=O)[O-])cc1, C12H12N2O3

Frequencies (harmonic, cm-1): 24, 36, 52, 57, 79, 88, 112, 131, 207, 212, 288, 307, 348, 390, 417, 428, 430, 460, 509, 522, 542, 632, 639, 641, 704, 727, 752, 791, 814, 855, 868, 877, 890, 937, 948, 954, 988, 997, 1004, 1007, 1025, 1037, 1096, 1122, 1130, 1134, 1180, 1200, 1204, 1224, 1253, 1275, 1319, 1323, 1334, 1343, 1348, 1386, 1388, 1411, 1443, 1458, 1481, 1538, 1585, 1650, 1653, 1693, 1847, 3034, 3055, 3084, 3090, 3141, 3149, 3180, 3205, 3234, 3235, 3239, 3618
Zero-point energy: 141.5 kcal/mol
Entropy at 298.15 K (vibrations below 60 cm^-1 counted as 60): 527.6 J/(mol K)
Rotational constants (GHz): 0.825, 0.246, 0.220

29
C12H12N2O3
C -1.417 -3.827 0.134
C -0.824 -3.070 1.057
C -0.325 -1.681 0.808
C -1.159 -0.666 1.570
N -2.539 -0.549 1.096
C -2.431 0.737 0.654
O -3.184 1.470 0.068
C -0.989 0.845 1.189
C 0.095 1.217 0.225
C -0.187 1.528 -1.105
C 0.838 1.843 -1.990
C 2.142 1.838 -1.525
N 3.229 2.162 -2.457
O 2.925 2.442 -3.606
O 4.373 2.129 -2.025
C 2.457 1.542 -0.207
C 1.423 1.238 0.663
H -1.778 -4.818 0.365
H -1.539 -3.475 -0.882
H -0.713 -3.454 2.066
H -0.366 -1.453 -0.259
H 0.716 -1.588 1.127
H -1.100 -0.849 2.644
H -3.260 -1.240 0.970
H -0.948 1.478 2.075
H -1.212 1.541 -1.445
H 0.640 2.090 -3.020
H 3.486 1.559 0.114
H 1.648 1.011 1.697

### C=CC[C@@H]1NC(=O)[C@H]1c1ccc([N+](=O)[O-])cc1, C12H12N2O3

Frequencies (harmonic, cm-1): 22, 37, 47, 56, 82, 88, 102, 156, 174, 212, 267, 313, 350, 376, 397, 416, 429, 466, 508, 525, 552, 598, 637, 660, 695, 729, 736, 764, 843, 857, 871, 885, 900, 946, 948, 960, 985, 1005, 1008, 1023, 1034, 1038, 1086, 1121, 1133, 1134, 1188, 1194, 1203, 1226, 1252, 1261, 1316, 1322, 1336, 1340, 1344, 1386, 1389, 1416, 1438, 1458, 1482, 1537, 1583, 1650, 1652, 1694, 1848, 3027, 3050, 3063, 3084, 3142, 3150, 3181, 3202, 3234, 3235, 3239, 3624
Zero-point energy: 141.4 kcal/mol
Entropy at 298.15 K (vibrations below 60 cm^-1 counted as 60): 529.3 J/(mol K)
Rotational constants (GHz): 1.152, 0.203, 0.177

29
C12H12N2O3
C -3.651 -2.207 2.563
C -3.278 -1.468 1.519
C -2.203 -0.428 1.569
C -0.992 -0.851 0.757
N -0.265 -2.000 1.302
C 0.925 -1.356 1.461
O 2.010 -1.708 1.843
C 0.316 -0.032 0.951
C 0.962 0.596 -0.247
C 0.191 1.276 -1.192
C 0.783 1.875 -2.295
C 2.159 1.784 -2.434
N 2.794 2.410 -3.600
O 4.011 2.338 -3.688
O 2.068 2.964 -4.412
C 2.953 1.120 -1.513
C 2.346 0.525 -0.416
H -3.203 -2.063 3.537
H -4.419 -2.962 2.474
H -3.748 -1.635 0.555
H -1.895 -0.259 2.603
H -2.574 0.519 1.169
H -1.252 -0.987 -0.295
H -0.543 -2.951 1.482
H 0.220 0.690 1.765
H -0.882 1.341 -1.067
H 0.204 2.403 -3.036
H 4.020 1.074 -1.664
H 2.942 -0.008 0.312